# Computed bond strengths of CCc1c[nH]c(C(C)(C)C)n1 (gas phase, 298.15 K, from a machine-learned potential, ±0.5 kcal/mol)

| bond | radicals formed | bond dissociation enthalpy (kcal/mol) |
| --- | --- | --- |
| C-C | CCc1c[nH]c([C](C)C)n1 + [CH3] | 75.2 |
| C-C | [CH3] + [CH2]c1c[nH]c(C(C)(C)C)n1 | 78.5 |
| C-H | C[CH]c1c[nH]c(C(C)(C)C)n1 + [H] | 88.0 |
| N-H | CCC1=C[N]C(C(C)(C)C)=N1 + [H] | 91.0 |
| C-H | [CH2]C(C)(C)c1nc(CC)c[nH]1 + [H] | 101.6 |
| C-H | [CH2]Cc1c[nH]c(C(C)(C)C)n1 + [H] | 101.6 |
| C-C | CCc1c[nH][c]n1 + C[C](C)C | 105.8 |
| C-C | [CH2]C + CC(C)(C)c1n[c]c[nH]1 | 108.4 |
| C-H | CCc1[c][nH]c(C(C)(C)C)n1 + [H] | 119.9 |